Computed conformers of CO[C@]1(N)CC[C@](SC)(N(C)C)CO1 (gas phase, atoms numbered as in the SMILES, hydrogens last, ±0.4 kJ/mol)

conformer: shape, relative energy (kJ/mol)
- 1: C1-O2-C3-N4 -57°; O2-C3-N4-H18 -80°; C6-C7-S8-C9 -64°; C6-C7-N10-C11 -41°; O2 on C3 axial; N4 on C3 equatorial; S8 on C7 axial; N10 on C7 equatorial, 0.0
- 2: C1-O2-C3-N4 -58°; O2-C3-N4-H18 77°; C6-C7-S8-C9 70°; C6-C7-N10-C11 -168°, 5.4
- 3: C1-O2-C3-N4 -178°; O2-C3-N4-H18 -72°; C6-C7-S8-C9 173°; C6-C7-N10-C11 -71°, 8.3
- 4: C1-O2-C3-N4 -64°; O2-C3-N4-H18 -74°; C6-C7-S8-C9 175°; C6-C7-N10-C11 53°, 12.3
- 5: C1-O2-C3-N4 -59°; O2-C3-N4-H18 72°; C6-C7-S8-C9 135°; C6-C7-N10-C11 -50°; O2 on C3 axial; N4 on C3 equatorial; S8 on C7 axial; N10 on C7 equatorial, 12.9